# Proton affinities of COC(=O)COCO, computed (gas phase, 298.15 K, machine-learned potential, ±0.02 eV)

ion formed,atom,proton affinity (eV)
COC(=[OH+])COCO,O,8.990
COC(=O)C[OH+]CO,O,8.520